Calculated tautomeric equilibria (gas phase, 298.15 K, ±1.7 kJ/mol)

tautomer A: tautomer B | ΔH (A to B) (kJ/mol) | ΔG (A to B) (kJ/mol) | B at equilibrium (%)
- CC(C)C(O)C(=O)CO: CC(C)C(O)C(O)C=O | 13.2 | 14.1 | <1
- CC(C)C(O)=C(O)CO: CC(C)C(O)C(O)C=O | -26.4 | -25.2 | >99
- CC(C)C(O)C(O)=CO: CC(C)C(O)C(O)C=O | -23.9 | -22.9 | >99
- CC(C)C(=O)C(O)CO: CC(C)C(O)C(O)C=O | 17.6 | 17.6 | <1
- S=c1nn[nH]o1: Sc1nnno1 | -95.4 | -96.8 | >99
- S=c1[nH]nno1: Sc1nnno1 | -0.1 | -1.5 | 65